# Calculated geometry (isolated molecules, Å, at the energy minimum)

## CC(=O)C1=C[C@H](CO)C1, C7H10O2

19
C7H10O2
C 0.40 2.98 0.74
C 0.71 2.09 -0.43
O 1.41 2.44 -1.35
C 0.12 0.74 -0.42
C -0.68 0.07 0.44
C -0.71 -1.18 -0.42
C -0.08 -2.41 0.19
O -0.91 -2.84 1.26
C 0.21 -0.39 -1.41
H 0.88 3.95 0.59
H 0.77 2.53 1.66
H -0.67 3.11 0.85
H -1.13 0.31 1.39
H -1.69 -1.42 -0.81
H 0.92 -2.16 0.55
H 0.01 -3.19 -0.57
H -0.53 -3.62 1.65
H 1.21 -0.82 -1.54
H -0.23 -0.20 -2.39

Rotational constants (GHz): 4.029, 0.816, 0.720

## CC(=O)C1=C[C@H](N(C)C)C1, C8H13NO

23
C8H13NO
C -1.24 -0.65 3.47
C 0.09 -0.80 2.77
O 1.04 -1.34 3.29
C 0.19 -0.26 1.40
C -0.65 0.41 0.60
C 0.38 0.56 -0.50
N 0.06 -0.06 -1.77
C 1.22 -0.01 -2.65
C -1.07 0.60 -2.40
C 1.34 -0.26 0.42
H -1.49 0.40 3.57
H -1.18 -1.11 4.45
H -2.03 -1.12 2.88
H -1.67 0.75 0.70
H 0.71 1.60 -0.64
H 1.51 1.03 -2.89
H 2.07 -0.50 -2.18
H 0.99 -0.52 -3.58
H -0.87 1.66 -2.60
H -1.94 0.53 -1.76
H -1.29 0.11 -3.34
H 1.58 -1.24 0.01
H 2.25 0.24 0.74

Rotational constants (GHz): 3.287, 0.668, 0.581

## CC(=O)[C@H]1C=C([C@H]2CO2)C1, C8H10O2

20
C8H10O2
C -0.17 -2.73 -1.93
C 0.48 -1.45 -1.46
O 1.69 -1.33 -1.41
C -0.46 -0.35 -1.04
C -0.92 -0.48 0.41
C -0.34 0.68 0.78
C -0.25 1.41 2.04
C 0.88 2.30 2.30
O -0.39 2.83 1.94
C 0.19 0.99 -0.60
H -0.61 -2.56 -2.92
H -0.98 -3.01 -1.26
H 0.56 -3.52 -2.00
H -1.28 -0.26 -1.76
H -1.49 -1.23 0.93
H -0.76 0.97 2.89
H 1.65 2.40 1.54
H 1.19 2.48 3.32
H -0.25 1.87 -1.07
H 1.27 1.00 -0.71

Rotational constants (GHz): 3.840, 0.661, 0.625

## CC(=O)[C@H]1C=C(C=O)C1, C7H8O2

17
C7H8O2
C 2.48 -1.00 -0.45
C 1.05 -0.87 -0.91
O 0.49 -1.73 -1.55
C 0.34 0.40 -0.51
C -1.12 0.52 -0.89
C -1.53 0.56 0.39
C -2.86 0.69 0.99
O -3.04 0.72 2.19
C -0.15 0.43 0.99
H 3.10 -0.33 -1.04
H 2.82 -2.02 -0.59
H 2.58 -0.71 0.59
H 0.96 1.27 -0.77
H -1.62 0.53 -1.84
H -3.70 0.75 0.29
H 0.02 -0.49 1.53
H 0.20 1.28 1.58

Rotational constants (GHz): 4.292, 0.851, 0.792